## Bond dissociation enthalpy by substituent (calculated, gas phase, 298.15 K, ±2 kJ/mol)

| substituent | molecule | product | bond dissociation enthalpy (kJ/mol) |
| --- | --- | --- | --- |
| dimethylamino | CN(C)c1cccc(O)c1 | CN(C)c1[c]ccc(O)c1 + [H] | 469.6 |
| acetyl | CC(=O)c1cccc(O)c1 | CC(=O)c1[c]ccc(O)c1 + [H] | 472.6 |
| cyclopropyl | Oc1cccc(C2CC2)c1 | Oc1cc[c]c(C2CC2)c1 + [H] | 473.5 |
| methylthio | CSc1cccc(O)c1 | CSc1[c]ccc(O)c1 + [H] | 474.4 |
| methyl | Cc1cccc(O)c1 | Cc1[c]ccc(O)c1 + [H] | 475.0 |
| phenyl | Oc1cccc(-c2ccccc2)c1 | Oc1cc[c]c(-c2ccccc2)c1 + [H] | 475.2 |
| ethyl | CCc1cccc(O)c1 | CCc1[c]ccc(O)c1 + [H] | 475.2 |
| benzyl | Oc1cccc(Cc2ccccc2)c1 | Oc1cc[c]c(Cc2ccccc2)c1 + [H] | 475.6 |
| H | phenol, Oc1ccccc1 | Oc1cc[c]cc1 + [H] | 475.7 |
| methoxy | COc1cccc(O)c1 | COc1[c]ccc(O)c1 + [H] | 475.9 |
| vinyl | C=Cc1cccc(O)c1 | C=Cc1[c]ccc(O)c1 + [H] | 476.8 |
| mercapto | Oc1cccc(S)c1 | Oc1cc[c]c(S)c1 + [H] | 476.8 |
| acetamido | CC(=O)Nc1cccc(O)c1 | CC(=O)Nc1[c]ccc(O)c1 + [H] | 477.3 |
| hydroxy | Oc1cccc(O)c1 | Oc1[c]ccc(O)c1 + [H] | 478.5 |
| formyl | O=Cc1cccc(O)c1 | O=Cc1[c]ccc(O)c1 + [H] | 478.9 |
| acetoxy | CC(=O)Oc1cccc(O)c1 | CC(=O)Oc1[c]ccc(O)c1 + [H] | 479.6 |
| carboxy | O=C(O)c1cccc(O)c1 | O=C(O)c1[c]ccc(O)c1 + [H] | 480.6 |
| ethynyl | C#Cc1cccc(O)c1 | C#Cc1[c]ccc(O)c1 + [H] | 481.0 |
| bromo | Oc1cccc(Br)c1 | Oc1cc[c]c(Br)c1 + [H] | 481.5 |
| nitro | O=[N+]([O-])c1cccc(O)c1 | O=[N+]([O-])c1[c]ccc(O)c1 + [H] | 487.5 |

| substituent | molecule | product | bond dissociation enthalpy (kJ/mol) |
| --- | --- | --- | --- |
| carbamoyl | NC(=O)c1ccc2cccc(C=O)c2c1 | NC(=O)c1[c]c2c(C=O)cccc2cc1 + [H] | 459.7 |
| tert-butyl | CC(C)(C)c1ccc2cccc(C=O)c2c1 | CC(C)(C)c1[c]c2c(C=O)cccc2cc1 + [H] | 465.2 |
| dimethylamino | CN(C)c1ccc2cccc(C=O)c2c1 | CN(C)c1[c]c2c(C=O)cccc2cc1 + [H] | 465.4 |
| acetyl | CC(=O)c1ccc2cccc(C=O)c2c1 | CC(=O)c1[c]c2c(C=O)cccc2cc1 + [H] | 466.8 |
| methylthio | CSc1ccc2cccc(C=O)c2c1 | CSc1[c]c2c(C=O)cccc2cc1 + [H] | 467.5 |
| cyclopropyl | O=Cc1cccc2ccc(C3CC3)cc12 | O=Cc1cccc2ccc(C3CC3)[c]c12 + [H] | 468.4 |
| phenyl | O=Cc1cccc2ccc(-c3ccccc3)cc12 | O=Cc1cccc2ccc(-c3ccccc3)[c]c12 + [H] | 469.1 |
| ethyl | CCc1ccc2cccc(C=O)c2c1 | CCc1[c]c2c(C=O)cccc2cc1 + [H] | 470.0 |
| methyl | Cc1ccc2cccc(C=O)c2c1 | Cc1[c]c2c(C=O)cccc2cc1 + [H] | 470.1 |
| H | 1-formylnaphthalene, O=Cc1cccc2ccccc12 | O=Cc1cccc2ccc[c]c12 + [H] | 470.1 |
| vinyl | C=Cc1ccc2cccc(C=O)c2c1 | C=Cc1[c]c2c(C=O)cccc2cc1 + [H] | 470.9 |
| mercapto | O=Cc1cccc2ccc(S)cc12 | O=Cc1cccc2ccc(S)[c]c12 + [H] | 470.9 |
| aminomethyl | NCc1ccc2cccc(C=O)c2c1 | NCc1[c]c2c(C=O)cccc2cc1 + [H] | 471.1 |
| methoxycarbonyl | COC(=O)c1ccc2cccc(C=O)c2c1 | COC(=O)c1[c]c2c(C=O)cccc2cc1 + [H] | 472.7 |
| carboxy | O=Cc1cccc2ccc(C(=O)O)cc12 | O=Cc1cccc2ccc(C(=O)O)[c]c12 + [H] | 473.3 |
| formyl | O=Cc1ccc2cccc(C=O)c2c1 | O=Cc1[c]c2c(C=O)cccc2cc1 + [H] | 473.8 |
| trifluoromethyl | O=Cc1cccc2ccc(C(F)(F)F)cc12 | O=Cc1cccc2ccc(C(F)(F)F)[c]c12 + [H] | 476.2 |
| chloro | O=Cc1cccc2ccc(Cl)cc12 | O=Cc1cccc2ccc(Cl)[c]c12 + [H] | 477.9 |
| nitro | O=Cc1cccc2ccc([N+](=O)[O-])cc12 | O=Cc1cccc2ccc([N+](=O)[O-])[c]c12 + [H] | 480.7 |
| fluoro | O=Cc1cccc2ccc(F)cc12 | O=Cc1cccc2ccc(F)[c]c12 + [H] | 482.1 |